## Bond dissociation enthalpies, computed (gas phase, 298.15 K, ±2 kJ/mol)

### CSc1ncccc1C(C)C

| bond | radicals formed | bond dissociation enthalpy (kJ/mol) |
| --- | --- | --- |
| C-S | [CH3] + CC(C)c1cccnc1[S] | 310 |
| C-S | C[S] + CC(C)c1[c]nccc1 | 349 |
| C-C | CSc1[c]cccn1 + C[CH]C | 427 |
| C-C | C[CH]c1cccnc1SC + [CH3] | 318 |
| C-H | [CH2]Sc1ncccc1C(C)C + [H] | 397 |
| C-H | CSc1n[c]ccc1C(C)C + [H] | 451 |
| C-H | CSc1nc[c]cc1C(C)C + [H] | 476 |
| C-H | CSc1ncc[c]c1C(C)C + [H] | 465 |
| C-H | CSc1ncccc1[C](C)C + [H] | 378 |
| C-H | [CH2]C(C)c1cccnc1SC + [H] | 424 |

### O=[N+]([O-])COCOCCl

| bond | radicals formed | bond dissociation enthalpy (kJ/mol) |
| --- | --- | --- |
| C-O | [CH2][N+](=O)[O-] + [O]COCCl | 354 |
| C-O | [O]C[N+](=O)[O-] + [CH2]OCCl | 379 |
| C-O | [CH2]OC[N+](=O)[O-] + [O]CCl | 376 |
| C-O | [O]COC[N+](=O)[O-] + [CH2]Cl | 351 |
| C-Cl | [CH2]OCOC[N+](=O)[O-] + [Cl] | 348 |
| C-H | O=[N+]([O-])[CH]OCOCCl + [H] | 403 |
| C-H | O=[N+]([O-])CO[CH]OCCl + [H] | 417 |
| C-H | O=[N+]([O-])COCO[CH]Cl + [H] | 408 |
| C-N | O=[N+][O-] + [CH2]OCOCCl | 244 |

### O=C(O)COC(=O)c1cccc(S)c1

| bond | radicals formed | bond dissociation enthalpy (kJ/mol) |
| --- | --- | --- |
| C-O | O=[C]COC(=O)c1cccc(S)c1 + [OH] | 457 |
| C-C | O=[C]O + [CH2]OC(=O)c1cccc(S)c1 | 374 |
| C-O | [CH2]C(=O)O + [O]C(=O)c1cccc(S)c1 | 347 |
| C-O | [O]CC(=O)O + O=[C]c1cccc(S)c1 | 424 |
| C-C | O=[C]OCC(=O)O + Sc1c[c]ccc1 | 456 |
| C-S | O=C(O)COC(=O)c1c[c]ccc1 + [SH] | 367 |
| O-H | [O]C(=O)COC(=O)c1cccc(S)c1 + [H] | 466 |
| C-H | O=C(O)[CH]OC(=O)c1cccc(S)c1 + [H] | 385 |
| C-H | O=C(O)COC(=O)c1[c]ccc(S)c1 + [H] | 479 |
| C-H | O=C(O)COC(=O)c1c[c]cc(S)c1 + [H] | 473 |
| C-H | O=C(O)COC(=O)c1cc[c]c(S)c1 + [H] | 475 |
| S-H | O=C(O)COC(=O)c1cccc([S])c1 + [H] | 339 |
| C-H | O=C(O)COC(=O)c1[c]c(S)ccc1 + [H] | 477 |

### O=Cc1ccc(C=O)nc1

| bond | radicals formed | bond dissociation enthalpy (kJ/mol) |
| --- | --- | --- |
| C-C | [CH]=O + O=Cc1cc[c]cn1 | 410 |
| C-C | O=Cc1cc[c]nc1 + [CH]=O | 390 |
| C-H | O=[C]c1ccc(C=O)nc1 + [H] | 382 |
| C-H | O=Cc1[c]cc(C=O)nc1 + [H] | 474 |
| C-H | O=Cc1c[c]c(C=O)nc1 + [H] | 483 |
| C-H | O=[C]c1ccc(C=O)cn1 + [H] | 392 |
| C-H | O=Cc1[c]nc(C=O)cc1 + [H] | 452 |

### OCC1COC(c2ccccc2)C1

| bond | radicals formed | bond dissociation enthalpy (kJ/mol) |
| --- | --- | --- |
| C-O | [OH] + [CH2]C1COC(c2ccccc2)C1 | 395 |
| C-C | [CH2]O + [CH]1COC(c2ccccc2)C1 | 357 |
| C-C | OCC1C[CH]OC1 + [c]1ccccc1 | 411 |
| O-H | [O]CC1COC(c2ccccc2)C1 + [H] | 442 |
| C-H | O[CH]C1COC(c2ccccc2)C1 + [H] | 394 |
| C-H | OC[C]1COC(c2ccccc2)C1 + [H] | 412 |
| C-H | OCC1[CH]OC(c2ccccc2)C1 + [H] | 392 |
| C-H | OCC1CO[C](c2ccccc2)C1 + [H] | 341 |
| C-H | OCC1COC(c2[c]cccc2)C1 + [H] | 469 |
| C-H | OCC1COC(c2c[c]ccc2)C1 + [H] | 471 |
| C-H | OCC1COC(c2cc[c]cc2)C1 + [H] | 473 |
| C-H | OCC1[CH]C(c2ccccc2)OC1 + [H] | 416 |

### C=CC(C=C)N=C=O

| bond | radicals formed | bond dissociation enthalpy (kJ/mol) |
| --- | --- | --- |
| C-C | [CH]=C + C=C[CH]N=C=O | 337 |
| C-N | C=C[CH]C=C + [N]=C=O | 279 |
| C-H | [CH]=CC(C=C)N=C=O + [H] | 467 |
| C-H | C=[C]C(C=C)N=C=O + [H] | 459 |
| C-H | C=C[C](C=C)N=C=O + [H] | 290 |

### C=Cc1ccnc(CC)n1

| bond | radicals formed | bond dissociation enthalpy (kJ/mol) |
| --- | --- | --- |
| C-C | [CH]=C + CCc1n[c]ccn1 | 468 |
| C-C | C=Cc1ccn[c]n1 + [CH2]C | 424 |
| C-C | [CH2]c1nccc(C=C)n1 + [CH3] | 337 |
| C-H | [CH]=Cc1ccnc(CC)n1 + [H] | 467 |
| C-H | C=[C]c1ccnc(CC)n1 + [H] | 447 |
| C-H | C=Cc1[c]cnc(CC)n1 + [H] | 478 |
| C-H | C=Cc1c[c]nc(CC)n1 + [H] | 445 |
| C-H | C=Cc1ccnc([CH]C)n1 + [H] | 371 |
| C-H | [CH2]Cc1nccc(C=C)n1 + [H] | 427 |

### Cc1nn[nH]c1CN

| bond | radicals formed | bond dissociation enthalpy (kJ/mol) |
| --- | --- | --- |
| C-C | [CH3] + NCc1[c]nn[nH]1 | 466 |
| C-C | Cc1[c][nH]nn1 + [CH2]N | 443 |
| C-N | [CH2]c1[nH]nnc1C + [NH2] | 309 |
| C-H | [CH2]c1nn[nH]c1CN + [H] | 384 |
| N-H | CC1=C(CN)[N]N=N1 + [H] | 428 |
| C-H | Cc1nn[nH]c1[CH]N + [H] | 348 |
| N-H | Cc1nn[nH]c1C[NH] + [H] | 420 |